Tautomers, calculated (gas phase, 298.15 K, machine-learned potential, ±1.9 kJ/mol)

tautomer A: tautomer B, ΔH (A to B) (kJ/mol), ΔG (A to B) (kJ/mol)
N=C(O)CNC(O)C(N)=S: NC(=O)CNC(=O)C(N)S, -91.5, -94.2
NC(=S)C(O)NC=C(N)O: NC(=O)CNC(=O)C(N)S, -139.0, -141.2
N=C(S)C(O)NC=C(N)O: NC(=O)CNC(=O)C(N)S, -160.0, -162.4
N=C(O)CNC(O)C(=N)S: NC(=O)CNC(=O)C(N)S, -144.7, -145.8